## Bond lengths and angles of CC#CNC(=S)NF (computed, gas phase, atoms numbered as in the SMILES, hydrogens last)

bond	length (Å)
C1-C2	1.458
C2#C3	1.203
C3-N4	1.354
N4-C5	1.352
C5=S6	1.634
C5-N7	1.400
N7-F8	1.425

angle	value (degrees)
C1-C2-C3	178.9
C2-C3-N4	179.6
C3-N4-C5	123.0
N4-C5-S6	127.6
N4-C5-N7	113.7
S6-C5-N7	118.5
C5-N7-F8	111.5